Isomers, computed (gas phase, 298.15 K):

C14H14N2O (±1.1 kJ/mol):

isomer                        relative enthalpy (kJ/mol)
Nc1ccc(/C=C(/O)Cc2ccncc2)cc1  8
Nc1ccc(/C=C(\O)Cc2ccncc2)cc1  0

C7H11F3N2O2S (±1 kJ/mol):

isomer                                         relative enthalpy (kJ/mol)
NS(=O)(=O)[C@@H]1CC[C@@H]2N[C@@]2(C(F)(F)F)C1  179
NS(=O)(=O)[C@@H]1CC[C@H]2N[C@]2(C(F)(F)F)C1    170
NS(=O)(=O)[C@@H]1CC[C@@H]2N[C@]2(C(F)(F)F)C1   0
NS(=O)(=O)[C@@H]1CC[C@H]2N[C@@]2(C(F)(F)F)C1   0

C7H12S (±1.5 kJ/mol):

isomer                  relative enthalpy (kJ/mol)
C=CCC[C@@H](S)C=C       82
C1CC[C@@H]2C[C@@H]2SC1  42
C=C[C@@H]1CC[C@H](S)C1  21
C1CC[C@@H]2SC[C@@H]2C1  0
CSC1=CCC[C@@H]1C        0

C3H6O4S (±0.8 kJ/mol):

isomer                  relative enthalpy (kJ/mol)
C[S@@](=O)[C@@H]1OCOO1  5
C[S@@](=O)[C@H]1OCOO1   0

C11H14N2O (±1 kJ/mol):

isomer                    relative enthalpy (kJ/mol)
CC(=O)Nc1cccc(/C=C\CN)c1  8
CC(=O)Nc1cccc(/C=C/CN)c1  0

C10H9F3O2 (±1 kJ/mol):

isomer                      relative enthalpy (kJ/mol)
O/C(=C/OC(F)(F)F)Cc1ccccc1  9
O/C(=C\OC(F)(F)F)Cc1ccccc1  0

C13H19N3O (±1.1 kJ/mol):

isomer                                        relative enthalpy (kJ/mol)
O=C(N[C@@H]1CC[C@H]2CCC[C@H]2C1)c1c[nH]cn1    3
O=C(N[C@@H]1CC[C@@H]2CCC[C@H]2C1)c1c[nH]cn1   3
O=C(N[C@@H]1CC[C@@H]2CCC[C@@H]2C1)c1c[nH]cn1  2
O=C(N[C@@H]1CC[C@H]2CCC[C@@H]2C1)c1c[nH]cn1   0

C13H8FN (±3 kJ/mol):

isomer                     relative enthalpy (kJ/mol)
N#Cc1cccc(-c2ccc(F)cc2)c1  1
N#Cc1ccc(-c2ccc(F)cc2)cc1  0
N#Cc1ccc(-c2cccc(F)c2)cc1  0